Geometry, calculated (isolated molecules, Å, at the energy minimum)

18
C5H5F3N2O3
H 0.6513 -0.3938 2.2163
F -4.3696 -0.7069 -1.9524
N 3.2886 1.0708 0.8883
H 4.2891 1.0303 0.9530
C 2.5764 0.4102 1.8238
O 3.0691 -0.1622 2.7748
C 0.5037 0.5402 0.2913
F -2.7150 -0.1315 -3.2082
H -2.5133 -1.5996 -0.2251
N -1.2720 -0.1272 -1.0181
H 2.8389 1.4400 0.0685
O -0.6290 -0.2346 0.2256
C 1.0567 0.4616 1.6866
O 0.9366 1.1731 -0.6242
F -3.0801 -2.2142 -2.7910
C -3.1020 -0.9815 -2.2760
H 0.7190 1.3611 2.2071
C -2.2483 -0.9357 -1.0403
SMILES: NC(=O)CC(=O)O/N=C/C(F)(F)F

18
C5H5F3N2O3
F -0.3760 3.3271 -0.2761
C -0.0755 -0.6272 0.5662
N -0.7268 -3.4269 0.1487
F 1.4961 4.3873 -0.3534
O 0.4041 -1.2465 1.4675
H -0.2403 -3.0984 0.9652
O -1.6127 -2.8785 -1.8619
C 1.4849 2.3972 0.8360
C 0.9434 3.1727 -0.3451
N 1.1883 1.2048 1.1639
F 1.2348 2.5851 -1.5017
H -1.0793 -0.4967 -1.3177
C -1.1353 -1.0752 -0.4010
C -1.1596 -2.5519 -0.7835
H -0.7028 -4.3969 -0.1067
H -2.0980 -0.8478 0.0637
O 0.2550 0.6725 0.2643
H 2.1996 2.8993 1.4716
SMILES: NC(=O)CC(=O)O/N=C\C(F)(F)F

17
C4H5N3O5
N -2.0720 -0.8697 -2.4947
H -1.5406 -0.0193 -2.5628
O 3.9155 1.6695 2.9088
C -0.4361 0.1153 -0.3107
H -1.2530 -1.6405 0.6007
H -2.4240 -1.3225 -3.3181
O -2.6286 -2.6555 -1.2181
N 1.4213 1.0056 0.7160
O 0.3915 0.0692 0.7968
C -1.5514 -0.8678 -0.1003
O 3.5060 2.6004 0.9795
H 2.0136 0.2279 2.5889
C 2.1345 0.9037 1.7549
H -2.3732 -0.3139 0.3602
C -2.1183 -1.5604 -1.3373
O -0.2639 0.8476 -1.2348
N 3.2785 1.8105 1.8711
SMILES: NC(=O)CC(=O)O/N=C/[N+](=O)[O-]

25
C10H9ClN2O3
H -1.6290 -1.5581 -2.3457
H 1.4160 1.1792 -1.8845
O -0.6623 -0.4306 -0.0753
C 1.7579 1.0009 0.2450
C 2.2331 0.8758 2.6137
H -3.9158 -2.4604 -0.0617
H 1.9726 0.5446 3.6076
H 4.6571 2.6302 1.0135
C -3.7057 -1.7860 -1.9834
C 2.9332 1.7455 0.0777
O -4.1579 -1.7007 -3.1101
C -2.3739 -1.1030 -1.6938
H -2.4534 -0.0783 -2.0515
N -4.3052 -2.4671 -0.9887
H 0.5222 -0.0054 1.7001
C -1.8383 -1.0919 -0.2896
C 3.7532 2.0563 1.1502
H -5.1871 -2.9004 -1.1902
C 3.3924 1.6153 2.4163
O -2.3329 -1.6019 0.6795
H 3.2083 2.0869 -0.9114
Cl 4.4007 1.9921 3.7656
C 0.9941 0.7551 -0.9799
N -0.0967 0.1340 -1.2379
C 1.4172 0.5679 1.5347
SMILES: NC(=O)CC(=O)O/N=C\c1ccc(Cl)cc1

25
C10H10N2O3
H 2.8489 -3.1112 -0.9242
C -1.9815 0.7429 0.7265
H -4.3394 3.0066 2.7904
N 0.1201 -0.2331 0.1929
C -2.3349 2.2675 2.5574
H 1.8139 -2.5818 -2.2468
H -3.7106 0.2994 -0.4646
H 4.4822 -0.6494 -0.8721
C 2.0529 -1.1944 -0.6226
N 4.7178 -1.0956 -1.7425
C 3.8172 -1.8878 -2.3615
C -1.1226 -0.1220 -0.0807
C -3.6817 2.3739 2.2117
O 3.9712 -2.3483 -3.4753
O 0.7002 -1.1416 -0.7299
C -4.1777 1.6667 1.1245
H -1.9505 2.8186 3.4035
C -1.4851 1.4575 1.8221
C -3.3285 0.8522 0.3836
C 2.5790 -2.2577 -1.5502
H -5.2205 1.7469 0.8534
H -1.5601 -0.6625 -0.9164
O 2.7088 -0.5082 0.1100
H -0.4401 1.3685 2.0808
H 5.5208 -0.8071 -2.2700
SMILES: NC(=O)CC(=O)O/N=C/c1ccccc1

25
C10H10N2O3
H -1.2036 4.2723 3.1728
C -1.1760 2.7695 1.6473
C 0.6018 -1.6804 -1.1847
H -2.0433 1.5919 -0.4307
C 0.5883 1.1292 1.7882
H 1.9277 1.3632 3.4348
H 1.2996 -4.7138 -3.5528
H 0.7945 3.3698 4.3293
C -1.1566 1.0748 -0.0795
C 0.4197 2.8890 3.4370
C 0.0125 -3.1940 -3.2353
C -0.7016 3.3956 2.7898
C -0.2970 -1.9931 -2.3488
O 0.2739 -0.6033 -0.4141
N -0.8812 0.0851 -0.8457
H -0.3480 -1.1188 -2.9961
C 1.0570 1.7602 2.9331
C -0.5426 1.6318 1.1286
H -2.0495 3.1626 1.1438
N 1.1053 -3.9296 -2.9583
O -0.7436 -3.4324 -4.1590
O 1.5883 -2.2807 -0.8502
H 1.0946 0.2570 1.4143
H -1.3155 -2.1155 -1.9838
H 1.6953 -3.6904 -2.1800
SMILES: NC(=O)CC(=O)O/N=C\c1ccccc1